## Molecules in contact, calculated (isolated molecules, best geometry found, against the relaxed molecules far apart, ±0.1 kcal/mol)

pair: interaction energy (kcal/mol); closest contact
- Oc1ccccn1 with C1=CCC=C1: -4.6; H···C 2.34 Å
- N#CC#[N+][O-] with ClC(Cl)Cl: -3.9; N···H 2.53 Å
- CC(=O)CN with NC=O: -9.8; O···H 1.98 Å
- C[P@@H]CCO with CO: -6.3; O···H 1.91 Å